Conformers of OCn1cncc1/C=N/O, calculated (gas phase, atoms numbered as in the SMILES, hydrogens last, from a machine-learned potential, ±0.4 kJ/mol)

conformer: shape | relative energy (kJ/mol)
1: H11-O1-C2-N3 -74°; O1-C2-N3-C4 -111°; C6-C7-C8-N9 170°; C8-N9-O10-H17 -179°; hydrogen bond O1-H···N9 2.05 Å | 0.00
2: H11-O1-C2-N3 64°; O1-C2-N3-C4 -99°; C6-C7-C8-N9 -175°; C8-N9-O10-H17 178° | 19.10
3: H11-O1-C2-N3 -75°; O1-C2-N3-C4 -19°; C6-C7-C8-N9 -173°; C8-N9-O10-H17 -179° | 21.84
4: H11-O1-C2-N3 61°; O1-C2-N3-C4 -110°; C6-C7-C8-N9 -11°; C8-N9-O10-H17 179° | 26.00
5: H11-O1-C2-N3 180°; O1-C2-N3-C4 0°; C6-C7-C8-N9 -180°; C8-N9-O10-H17 180° | 28.84